Geometry, computed (gas phase, Å, at the energy minimum)

19
C7H10O2
C 2.3139 -1.4839 1.2166
H -2.5563 2.1098 0.5699
C 0.2831 -0.3830 0.2608
C -1.2078 1.0865 -0.8574
H -1.5264 1.3857 -1.8601
C 1.4760 -1.2752 0.2024
O -1.9424 -0.0701 -0.4601
H 0.2108 0.0714 1.2521
O -0.8496 3.1582 0.3147
H 0.8862 1.5772 -0.5508
H 1.6499 -1.7753 -0.7459
C 0.2685 0.7189 -0.8030
C -1.5678 2.2159 0.0903
H 0.5964 0.3127 -1.7604
H 3.1655 -2.1404 1.1162
H 2.1685 -0.9977 2.1720
H -1.4556 -1.6194 0.7881
H -0.8847 -1.7997 -0.8840
C -1.0283 -1.0915 -0.0614
SMILES: C=C[C@@H]1CO[C@@H](C=O)C1

19
C7H10O2
H -0.8018 -2.1469 0.8723
C 1.4070 1.3511 -0.2985
H 3.3827 0.6803 -0.0201
H 0.4861 -0.8203 -2.1881
O -1.1089 -1.2476 -0.9682
C -0.3709 -0.0137 0.8973
H 0.7687 2.2104 -0.4815
C -1.1956 -1.2194 0.4507
O -3.1005 -1.5559 1.8624
H 1.4484 -0.7502 0.0161
H -3.2485 -0.4587 0.1713
C -2.6396 -1.0750 0.8580
H -0.9740 0.8976 0.8490
C -0.1036 -0.3350 -1.4132
C 0.7152 0.0351 -0.1795
H 0.0133 -0.1218 1.9079
H 3.1769 2.4954 -0.2984
H -0.5791 0.5549 -1.8366
C 2.7244 1.5197 -0.2011
SMILES: C=C[C@@H]1CO[C@H](C=O)C1